Conformers of O=C(CSc1ccccc1)c1nncs1 (computed, gas phase, atoms numbered as in the SMILES, hydrogens last, ±0.1 kcal/mol)

| conformer | shape | relative energy (kcal/mol) |
| --- | --- | --- |
| 1 | O1-C2-C3-S4 97°; C2-C3-S4-C5 -68°; C3-S4-C5-C6 104°; O1-C2-C11-N12 170° | 0.00 |
| 2 | O1-C2-C3-S4 -83°; C2-C3-S4-C5 -66°; C3-S4-C5-C6 99°; O1-C2-C11-N12 -169° | 0.15 |
| 3 | O1-C2-C3-S4 94°; C2-C3-S4-C5 139°; C3-S4-C5-C6 125°; O1-C2-C11-N12 172° | 1.07 |
| 4 | O1-C2-C3-S4 4°; C2-C3-S4-C5 176°; C3-S4-C5-C6 -71°; O1-C2-C11-N12 -179° | 2.42 |